Calculated conformers (isolated molecules, atoms numbered as in the SMILES, hydrogens last, ±0.4 kJ/mol)

**C=C[C@@H](S)O/C=C\CC**

conformer  shape                                                                                        energy above the lowest (kJ/mol)
1          C1-C2-C3-S4 -120°; C2-C3-S4-H14 53°; C2-C3-O5-C6 168°; C3-O5-C6-C7 -169°; C6-C7-C8-C9 118°   0.0
2          C1-C2-C3-S4 -120°; C2-C3-S4-H14 -167°; C2-C3-O5-C6 164°; C3-O5-C6-C7 143°; C6-C7-C8-C9 110°  2.9
3          C1-C2-C3-S4 110°; C2-C3-S4-H14 54°; C2-C3-O5-C6 168°; C3-O5-C6-C7 -168°; C6-C7-C8-C9 119°    4.4
4          C1-C2-C3-S4 16°; C2-C3-S4-H14 56°; C2-C3-O5-C6 165°; C3-O5-C6-C7 172°; C6-C7-C8-C9 117°      4.6
5          C1-C2-C3-S4 108°; C2-C3-S4-H14 176°; C2-C3-O5-C6 167°; C3-O5-C6-C7 142°; C6-C7-C8-C9 -121°   5.1

**O[C@@H]1CCC[C@@H]2CNC[C@H]21**

conformer  shape                                                                               energy above the lowest (kJ/mol)
1          H11-O1-C2-C3 -58°; O1 on C2 equatorial; C7 on C6 equatorial; C9 on C10 equatorial   0.0
2          H11-O1-C2-C3 -180°; O1 on C2 equatorial; C7 on C6 equatorial; C9 on C10 equatorial  1.3
3          H11-O1-C2-C3 -63°                                                                   23.1
4          H11-O1-C2-C3 174°                                                                   24.7